Calculated positions (Å) and forces (eV/Å, ±0.009), one bond to hydrogen stretched or pressed. Atoms in the order of the SMILES, hydrogens last

molecule,bond,relaxed length (Å),length (Å),"force on H, away from its neighbour (eV/Å)",energy above the relaxed shape (eV)
N#CC[C@@H]1CC[C@H](Br)C1,C3–H11,1.09,0.96,6.31,0.36
O=C(/C=C(\O)CCl)CCCO,C10–H21,1.09,1.00,3.64,0.14

N#CC[C@@H]1CC[C@H](Br)C1

Positions:
N1 -0.90 3.60 1.09
C2 -0.37 2.58 1.21
C3 0.26 1.27 1.33
C4 -0.51 0.20 0.54
C5 0.12 -1.20 0.73
C6 0.12 -1.83 -0.66
C7 0.34 -0.65 -1.59
Br8 2.24 -0.13 -1.55
C9 -0.52 0.45 -0.98
H10 1.28 1.34 0.95
H11 0.30 1.03 2.26
H12 -1.54 0.19 0.91
H13 1.15 -1.09 1.08
H14 -0.41 -1.80 1.47
H15 -0.87 -2.24 -0.88
H16 0.86 -2.62 -0.78
H17 0.14 -0.85 -2.63
H18 -1.53 0.33 -1.37
H19 -0.18 1.45 -1.25

Forces:
N1 0.02 -0.05 0.02
C2 -0.03 0.10 -0.11
C3 -0.24 1.50 -5.81
C4 0.02 0.02 -0.11
C5 0.02 0.01 0.01
C6 0.01 0.01 -0.01
C7 0.01 0.00 0.04
Br8 0.00 0.00 0.00
C9 -0.04 0.00 -0.01
H10 -0.01 0.02 -0.11
H11 0.27 -1.57 6.11
H12 0.00 0.00 0.01
H13 -0.01 -0.01 0.00
H14 0.00 -0.01 0.00
H15 -0.01 0.00 0.00
H16 0.00 -0.01 0.00
H17 0.00 0.00 -0.02
H18 0.01 0.00 -0.01
H19 -0.01 -0.02 0.01

O=C(/C=C(\O)CCl)CCCO

Positions:
O1 1.46 -0.02 -0.10
C2 0.26 -0.28 -0.28
C3 -0.39 -1.37 0.42
C4 0.30 -2.12 1.31
O5 1.58 -1.92 1.59
C6 -0.23 -3.26 2.12
Cl7 -1.90 -3.71 1.73
C8 -0.57 0.51 -1.26
C9 0.15 1.71 -1.85
C10 0.35 2.83 -0.85
O11 -0.94 3.26 -0.41
H12 -1.43 -1.58 0.23
H13 1.86 -1.15 1.02
H14 -0.20 -2.99 3.17
H15 0.40 -4.13 1.96
H16 -0.88 -0.18 -2.05
H17 -1.49 0.82 -0.76
H18 1.12 1.42 -2.24
H19 -0.44 2.10 -2.68
H20 0.88 3.66 -1.33
H21 0.90 2.51 -0.08
H22 -0.83 3.91 0.28

Forces:
O1 0.04 0.03 0.00
C2 -0.06 -0.04 0.01
C3 0.04 0.03 -0.01
C4 -0.01 -0.01 0.01
O5 0.02 0.03 -0.02
C6 -0.01 0.02 0.01
Cl7 -0.01 0.00 0.00
C8 0.01 0.00 -0.01
C9 -0.07 0.04 -0.08
C10 -1.77 1.11 -2.69
O11 -0.11 0.03 0.01
H12 -0.03 -0.01 -0.01
H13 0.00 -0.02 0.02
H14 0.01 -0.01 -0.01
H15 0.01 -0.02 -0.01
H16 0.01 0.01 0.01
H17 0.00 0.00 0.00
H18 0.01 -0.01 0.00
H19 0.01 -0.02 -0.01
H20 -0.04 0.00 -0.06
H21 1.97 -1.17 2.83
H22 0.00 0.00 0.00